Distorted molecules: calculated positions (bohr) and forces (hartree/bohr, ±0.00018); atoms in the order of the SMILES, hydrogens last

## O=C(Cc1ccc(Cl)cc1)C(=O)C[N+](=O)[O-]

Energy above the relaxed shape: 0.0266 hartree

| atom | x (bohr) | y (bohr) | z (bohr) | Fx (hartree/bohr) | Fy (hartree/bohr) | Fz (hartree/bohr) |
| --- | --- | --- | --- | --- | --- | --- |
| O1 | -1.995 | 2.760 | -3.923 | 0.0089 | 0.0058 | -0.0569 |
| C2 | -2.371 | 1.559 | -2.071 | -0.0051 | 0.0396 | 0.0467 |
| C3 | -2.977 | -1.086 | -1.720 | -0.0046 | -0.0087 | 0.0110 |
| C4 | -0.794 | -2.295 | -0.376 | 0.0085 | -0.0086 | -0.0256 |
| C5 | -1.028 | -2.934 | 2.115 | 0.0391 | -0.0164 | -0.0047 |
| C6 | 0.954 | -4.117 | 3.322 | 0.0352 | -0.0247 | -0.0078 |
| C7 | 3.184 | -4.800 | 1.958 | 0.0014 | 0.0188 | 0.0318 |
| Cl8 | 5.895 | -6.043 | 3.500 | -0.0202 | 0.0024 | -0.0044 |
| C9 | 3.494 | -3.998 | -0.479 | -0.0072 | -0.0028 | -0.0194 |
| C10 | 1.460 | -2.855 | -1.649 | -0.0094 | 0.0181 | -0.0355 |
| C11 | -2.396 | 3.281 | 0.244 | -0.0081 | -0.0061 | 0.0505 |
| O12 | -3.630 | 2.731 | 2.143 | 0.0166 | 0.0108 | -0.0298 |
| C13 | -0.952 | 5.836 | 0.101 | -0.0062 | -0.0426 | -0.0006 |
| N14 | 1.690 | 5.353 | -0.801 | -0.0306 | 0.0339 | 0.0113 |
| O15 | 2.738 | 7.110 | -1.797 | 0.0119 | 0.0125 | -0.0121 |
| O16 | 2.564 | 3.341 | -0.317 | 0.0204 | -0.0429 | 0.0063 |
| H17 | -4.678 | -1.239 | -0.558 | 0.0020 | 0.0011 | -0.0018 |
| H18 | -3.337 | -1.775 | -3.555 | -0.0026 | -0.0177 | -0.0199 |
| H19 | -2.698 | -2.668 | 3.049 | -0.0394 | 0.0111 | 0.0246 |
| H20 | 0.890 | -4.721 | 5.251 | -0.0050 | 0.0009 | 0.0079 |
| H21 | 5.150 | -4.302 | -1.624 | 0.0050 | -0.0038 | 0.0066 |
| H22 | 1.673 | -2.344 | -3.728 | -0.0051 | -0.0051 | 0.0308 |
| H23 | -0.921 | 6.610 | 1.975 | 0.0047 | 0.0050 | 0.0059 |
| H24 | -1.808 | 7.022 | -1.238 | -0.0102 | 0.0192 | -0.0148 |

Bond to hydrogen, length, relaxed length, force on H away from its neighbour:
C3–H17 2.066 2.059 -0.0027
C3–H18 1.993 2.055 0.0249
C5–H19 1.932 2.044 0.0475
C6–H20 2.022 2.039 0.0074
C9–H21 2.036 2.039 0.0009
C10–H22 2.151 2.046 -0.0315
C13–H23 2.028 2.050 0.0074
C13–H24 1.983 2.052 0.0259

## C#CCC(=O)/C(C#CC)=C\C=C

Energy above the relaxed shape: 0.1230 hartree

| atom | x (bohr) | y (bohr) | z (bohr) | Fx (hartree/bohr) | Fy (hartree/bohr) | Fz (hartree/bohr) |
| --- | --- | --- | --- | --- | --- | --- |
| C1 | -3.221 | 2.026 | -5.034 | 0.0000 | 0.0002 | -0.0002 |
| C2 | -1.121 | 2.346 | -4.215 | 0.0002 | -0.0001 | 0.0002 |
| C3 | 1.388 | 2.768 | -3.148 | -0.0002 | 0.0000 | -0.0002 |
| C4 | 1.330 | 2.716 | -0.265 | 0.0004 | 0.0018 | -0.0021 |
| O5 | 1.881 | 4.589 | 0.929 | 0.0001 | -0.0005 | 0.0004 |
| C6 | 0.589 | 0.278 | 0.960 | 0.0025 | -0.0081 | -0.0084 |
| C7 | 0.836 | -1.967 | -0.517 | 0.0231 | -0.1812 | -0.1253 |
| C8 | 1.128 | -4.203 | -2.076 | -0.0514 | 0.4352 | 0.3042 |
| C9 | 1.334 | -6.073 | -3.398 | 0.0239 | -0.2198 | -0.1543 |
| C10 | -0.310 | 0.138 | 3.359 | -0.0024 | 0.0012 | 0.0065 |
| C11 | -0.778 | 2.190 | 5.103 | 0.0009 | -0.0012 | -0.0028 |
| C12 | -1.670 | 1.729 | 7.430 | -0.0007 | -0.0001 | 0.0019 |
| H13 | -5.065 | 1.746 | -5.769 | 0.0000 | 0.0000 | 0.0000 |
| H14 | 2.115 | 4.607 | -3.704 | -0.0001 | 0.0002 | 0.0000 |
| H15 | 2.674 | 1.302 | -3.818 | -0.0001 | -0.0001 | 0.0003 |
| H16 | 0.153 | -7.599 | -2.687 | -0.0011 | -0.0107 | -0.0044 |
| H17 | 0.757 | -5.657 | -5.328 | -0.0001 | -0.0070 | -0.0093 |
| H18 | 3.284 | -6.728 | -3.431 | 0.0047 | -0.0097 | -0.0062 |
| H19 | -0.793 | -1.733 | 4.042 | 0.0001 | -0.0002 | -0.0001 |
| H20 | -0.385 | 4.096 | 4.496 | -0.0001 | 0.0001 | 0.0001 |
| H21 | -2.040 | 3.245 | 8.745 | 0.0001 | -0.0001 | -0.0001 |
| H22 | -2.035 | -0.182 | 8.063 | -0.0001 | 0.0001 | -0.0001 |

Bond to hydrogen, length, relaxed length, force on H away from its neighbour:
C1–H13 2.005 2.005 0.0000
C3–H14 2.054 2.054 0.0001
C3–H15 2.062 2.062 -0.0001
C9–H16 2.056 2.056 0.0071
C9–H17 2.057 2.057 0.0073
C9–H18 2.057 2.057 0.0076
C10–H19 2.049 2.049 0.0001
C11–H20 2.039 2.039 0.0000
C12–H21 2.041 2.041 -0.0002
C12–H22 2.046 2.046 -0.0001